Calculated conformers (gas phase, atoms numbered as in the SMILES, hydrogens last, ±0.4 kJ/mol):

O=C(COC(F)(F)F)OCCl

conformer	shape	ΔE (kJ/mol)
1	O1-C2-C3-O4 157°; C2-C3-O4-C5 -85°; C3-O4-C5-F6 -67°; O1-C2-O9-C10 1°; C2-O9-C10-Cl11 83°	0.0
2	O1-C2-C3-O4 154°; C2-C3-O4-C5 172°; C3-O4-C5-F6 -62°; O1-C2-O9-C10 2°; C2-O9-C10-Cl11 84°	2.4
3	O1-C2-C3-O4 -7°; C2-C3-O4-C5 -94°; C3-O4-C5-F6 -68°; O1-C2-O9-C10 -1°; C2-O9-C10-Cl11 179°	6.0
4	O1-C2-C3-O4 0°; C2-C3-O4-C5 180°; C3-O4-C5-F6 -60°; O1-C2-O9-C10 0°; C2-O9-C10-Cl11 -179°	7.0
5	O1-C2-C3-O4 164°; C2-C3-O4-C5 -88°; C3-O4-C5-F6 53°; O1-C2-O9-C10 -2°; C2-O9-C10-Cl11 -179°	7.4

CC(=O)[C@@H]1c2nccnc2CC[C@@H]1CS[C@H]1CCCCN1

conformer	shape	ΔE (kJ/mol)
1	C1-C2-C4-C5 -94°; C12-C13-C14-S15 66°; C13-C14-S15-C16 90°; C14-S15-C16-C17 176°; S15 on C16 axial	0.0
2	C1-C2-C4-C5 14°; C12-C13-C14-S15 175°; C13-C14-S15-C16 -82°; C14-S15-C16-C17 173°; S15 on C16 equatorial	1.7
3	C1-C2-C4-C5 47°; C12-C13-C14-S15 63°; C13-C14-S15-C16 152°; C14-S15-C16-C17 170°; S15 on C16 equatorial	7.1
4	C1-C2-C4-C5 47°; C12-C13-C14-S15 66°; C13-C14-S15-C16 171°; C14-S15-C16-C17 173°; S15 on C16 axial	12.0
5	C1-C2-C4-C5 34°; C12-C13-C14-S15 169°; C13-C14-S15-C16 -66°; C14-S15-C16-C17 -170°; S15 on C16 axial	13.1

CC(=O)[C@@H]1c2nccnc2CC[C@H]1CS[C@H]1CCCCN1

conformer	shape	ΔE (kJ/mol)
1	C1-C2-C4-C5 61°; C12-C13-C14-S15 -165°; C13-C14-S15-C16 -136°; C14-S15-C16-C17 -69°; S15 on C16 equatorial; hydrogen bond N21-H···O3 2.08 Å	0.0
2	C1-C2-C4-C5 56°; C12-C13-C14-S15 48°; C13-C14-S15-C16 80°; C14-S15-C16-C17 141°; S15 on C16 equatorial	3.2
3	C1-C2-C4-C5 43°; C12-C13-C14-S15 -99°; C13-C14-S15-C16 64°; C14-S15-C16-C17 157°; S15 on C16 equatorial	9.1
4	C1-C2-C4-C5 -98°; C12-C13-C14-S15 -65°; C13-C14-S15-C16 -175°; C14-S15-C16-C17 81°; S15 on C16 equatorial	10.0
5	C1-C2-C4-C5 56°; C12-C13-C14-S15 -157°; C13-C14-S15-C16 -125°; C14-S15-C16-C17 158°; S15 on C16 equatorial	10.9